# Calculated conformers (isolated molecules, atoms numbered as in the SMILES, hydrogens last, from a machine-learned potential, ±0.4 kJ/mol)

## COC[C@H]1COC(=O)[C@H]1c1ccc(OC)cc1

conformer: shape, energy above the lowest (kJ/mol)
1: C1-O2-C3-C4 -180°; O2-C3-C4-C5 64°; C7-C9-C10-C11 22°; C12-C13-O14-C15 -1°, 0.00
2: C1-O2-C3-C4 -170°; O2-C3-C4-C5 -54°; C7-C9-C10-C11 24°; C12-C13-O14-C15 -2°, 0.42
3: C1-O2-C3-C4 180°; O2-C3-C4-C5 63°; C7-C9-C10-C11 30°; C12-C13-O14-C15 -179°, 0.69
4: C1-O2-C3-C4 -172°; O2-C3-C4-C5 -54°; C7-C9-C10-C11 -154°; C12-C13-O14-C15 0°, 0.94
5: C1-O2-C3-C4 173°; O2-C3-C4-C5 177°; C7-C9-C10-C11 31°; C12-C13-O14-C15 -177°, 1.12

## COC[C@H]1COC(=O)[C@@H]1c1ccc(OC)cc1

1: C1-O2-C3-C4 -178°; O2-C3-C4-C5 -60°; C7-C9-C10-C11 -40°; C12-C13-O14-C15 1°, 0.00
2: C1-O2-C3-C4 -179°; O2-C3-C4-C5 -60°; C7-C9-C10-C11 139°; C12-C13-O14-C15 -2°, 0.26
3: C1-O2-C3-C4 180°; O2-C3-C4-C5 61°; C7-C9-C10-C11 -40°; C12-C13-O14-C15 0°, 2.36
4: C1-O2-C3-C4 178°; O2-C3-C4-C5 61°; C7-C9-C10-C11 -43°; C12-C13-O14-C15 179°, 2.56
5: C1-O2-C3-C4 178°; O2-C3-C4-C5 -177°; C7-C9-C10-C11 165°; C12-C13-O14-C15 -179°, 4.84